## Conformers (calculated, isolated molecules, atoms numbered as in the SMILES, hydrogens last, ±0.1 kcal/mol)

### O=C(/C=C/B(O)O)CCO

{"conformer": "1", "shape": "O1-C2-C3-C4 178°; C3-C4-B5-O6 -3°; C4-B5-O6-H13 0°; C4-B5-O7-H14 -180°; O1-C2-C8-C9 3°; hydrogen bond O10-H···O1 2.17 Å", "delta_e_kcal_per_mol": 0.00}
{"conformer": "2", "shape": "O1-C2-C3-C4 178°; C3-C4-B5-O6 -2°; C4-B5-O6-H13 180°; C4-B5-O7-H14 -179°; O1-C2-C8-C9 4°; hydrogen bond O10-H···O1 2.14 Å", "delta_e_kcal_per_mol": 2.02}
{"conformer": "3", "shape": "O1-C2-C3-C4 179°; C3-C4-B5-O6 173°; C4-B5-O6-H13 -180°; C4-B5-O7-H14 -1°; O1-C2-C8-C9 -1°", "delta_e_kcal_per_mol": 2.45}

### C=C(C)[C@@H]1C=C1Cc1ccccc1

{"conformer": "1", "shape": "C1-C2-C4-C5 -14°; C5-C6-C7-C8 -135°; C6-C7-C8-C9 60°", "delta_e_kcal_per_mol": 0.00}
{"conformer": "2", "shape": "C1-C2-C4-C5 22°; C5-C6-C7-C8 3°; C6-C7-C8-C9 -102°", "delta_e_kcal_per_mol": 0.19}
{"conformer": "3", "shape": "C1-C2-C4-C5 20°; C5-C6-C7-C8 147°; C6-C7-C8-C9 69°", "delta_e_kcal_per_mol": 0.20}
{"conformer": "4", "shape": "C1-C2-C4-C5 16°; C5-C6-C7-C8 129°; C6-C7-C8-C9 96°", "delta_e_kcal_per_mol": 0.33}